Computed electron affinities of radicals (gas phase, 298.15 K, from a machine-learned potential, ±0.4 kcal/mol):

radical: anion; electron affinity (kcal/mol)
NC[C](C=O)C[SiH3]: NC[C-](C=O)C[SiH3]; 43.4
O=C([CH]Cl)OO: O=C([CH-]Cl)OO; 56.1
[O]OC(=O)CCl: O=C(CCl)O[O-]; 66.4